## Deprotonation enthalpies (computed, gas phase, 298.15 K, ±2 kJ/mol)

### Cc1cc(C(N)=O)cc(C(=O)O)c1

{"ion_formed": "Cc1cc(C(N)=O)cc(C(=O)[O-])c1", "atom": "O", "deprotonation_enthalpy_kj_per_mol": 1399.5}
{"ion_formed": "Cc1cc(C([NH-])=O)cc(C(=O)O)c1", "atom": "N", "deprotonation_enthalpy_kj_per_mol": 1462.5}

### COCNC(=O)C(N)Cl

{"ion_formed": "COC[N-]C(=O)C(N)Cl", "atom": "N", "deprotonation_enthalpy_kj_per_mol": 1447.7}
{"ion_formed": "COCNC(=O)[C-](N)Cl", "atom": "C", "deprotonation_enthalpy_kj_per_mol": 1531.2}

### CS(=O)C1CCCCC1 (methylsulfinylcyclohexane)

{"ion_formed": "[CH2-]S(=O)C1CCCCC1", "atom": "C", "deprotonation_enthalpy_kj_per_mol": 1567.1}
{"ion_formed": "CS(=O)[C-]1CCCCC1", "atom": "C", "deprotonation_enthalpy_kj_per_mol": 1581.8}

### O=CCCC(=O)c1ccncc1

{"ion_formed": "O=CC[CH-]C(=O)c1ccncc1", "atom": "C", "deprotonation_enthalpy_kj_per_mol": 1441.6}
{"ion_formed": "O=C[CH-]CC(=O)c1ccncc1", "atom": "C", "deprotonation_enthalpy_kj_per_mol": 1445.8}

### CC#C[SiH2]CC=O

{"ion_formed": "CC#C[SiH2][CH-]C=O", "atom": "C", "deprotonation_enthalpy_kj_per_mol": 1470.1}

### COC(=O)C1CCCC1C(C)=O

{"ion_formed": "COC(=O)[C-]1CCCC1C(C)=O", "atom": "C", "deprotonation_enthalpy_kj_per_mol": 1510.4}
{"ion_formed": "[CH2-]C(=O)C1CCCC1C(=O)OC", "atom": "C", "deprotonation_enthalpy_kj_per_mol": 1514.3}
{"ion_formed": "COC(=O)C1CCC[C-]1C(C)=O", "atom": "C", "deprotonation_enthalpy_kj_per_mol": 1516.5}

### C=Cn1cc(CN)nn1

{"ion_formed": "C=Cn1cc(C[NH-])nn1", "atom": "N", "deprotonation_enthalpy_kj_per_mol": 1614.4}

### COC(=O)c1cnccc1CN

{"ion_formed": "COC(=O)c1cnccc1C[NH-]", "atom": "N", "deprotonation_enthalpy_kj_per_mol": 1601.8}

### CC(=O)CC(=O)C=CCS(C)(=O)=O

{"ion_formed": "CC(=O)[CH-]C(=O)C=CCS(C)(=O)=O", "atom": "C", "deprotonation_enthalpy_kj_per_mol": 1370.6}
{"ion_formed": "CC(=O)CC(=O)C=C[CH-]S(C)(=O)=O", "atom": "C", "deprotonation_enthalpy_kj_per_mol": 1376.7}
{"ion_formed": "[CH2-]C(=O)CC(=O)C=CCS(C)(=O)=O", "atom": "C", "deprotonation_enthalpy_kj_per_mol": 1450.2}
{"ion_formed": "[CH2-]S(=O)(=O)CC=CC(=O)CC(C)=O", "atom": "C", "deprotonation_enthalpy_kj_per_mol": 1484.6}